**Computed conformers (gas phase, atoms numbered as in the SMILES, hydrogens last, ±0.004 eV)**

COCOCc1ccc(N)cc1

conformer: shape, energy above the lowest (eV)
1: C1-O2-C3-O4 -64°; O2-C3-O4-C5 -64°; C3-O4-C5-C6 -64°; O4-C5-C6-C7 117°; C8-C9-N10-H22 156°, 0.000
2: C1-O2-C3-O4 65°; O2-C3-O4-C5 64°; C3-O4-C5-C6 -94°; O4-C5-C6-C7 -73°; C8-C9-N10-H22 -156°, 0.031
3: C1-O2-C3-O4 -65°; O2-C3-O4-C5 -65°; C3-O4-C5-C6 -174°; O4-C5-C6-C7 -118°; C8-C9-N10-H22 -27°, 0.037
4: C1-O2-C3-O4 -66°; O2-C3-O4-C5 -67°; C3-O4-C5-C6 -177°; O4-C5-C6-C7 -141°; C8-C9-N10-H22 26°, 0.040
5: C1-O2-C3-O4 -170°; O2-C3-O4-C5 61°; C3-O4-C5-C6 55°; O4-C5-C6-C7 67°; C8-C9-N10-H22 157°, 0.103

CC(C)C[C@@H](C#N)[N+](=O)[O-]

1: C1-C2-C4-C5 177°; C2-C4-C5-C6 -177°; C4-C5-N8-O9 113°, 0.000
2: C1-C2-C4-C5 63°; C2-C4-C5-C6 -74°; C4-C5-N8-O9 -107°, 0.046
3: C1-C2-C4-C5 63°; C2-C4-C5-C6 164°; C4-C5-N8-O9 134°, 0.061
4: C1-C2-C4-C5 74°; C2-C4-C5-C6 174°; C4-C5-N8-O9 -58°, 0.075
5: C1-C2-C4-C5 176°; C2-C4-C5-C6 82°; C4-C5-N8-O9 -87°, 0.076

C[C@@](Cl)(CN)[C@@](O)(CNc1nncs1)c1nn[nH]n1

1: C1-C2-C4-N5 70°; C2-C4-N5-H25 -124°; C1-C2-C6-O7 -46°; C2-C6-O7-H27 -44°; C2-C6-C8-N9 -49°; hydrogen bond O7-H···N5 1.95 Å, 0.000
2: C1-C2-C4-N5 64°; C2-C4-N5-H25 -57°; C1-C2-C6-O7 -46°; C2-C6-O7-H27 101°; C2-C6-C8-N9 -45°; hydrogen bond O7-H···N11 1.85 Å, 0.021
3: C1-C2-C4-N5 -55°; C2-C4-N5-H25 -72°; C1-C2-C6-O7 -174°; C2-C6-O7-H27 -92°; C2-C6-C8-N9 -175°; hydrogen bond O7-H···N16 2.15 Å, 0.026
4: C1-C2-C4-N5 179°; C2-C4-N5-H25 143°; C1-C2-C6-O7 39°; C2-C6-O7-H27 159°; C2-C6-C8-N9 156°; hydrogen bond O7-H···N11 1.85 Å, 0.068
5: C1-C2-C4-N5 -173°; C2-C4-N5-H25 -49°; C1-C2-C6-O7 174°; C2-C6-O7-H27 -80°; C2-C6-C8-N9 174°; hydrogen bond N5-H···O7 2.24 Å, 0.097